**Electron affinities of radicals, computed (gas phase, 298.15 K, from a machine-learned potential, ±3 kJ/mol)**

radical: anion | electron affinity (kJ/mol)
C=CC[N]C(=O)OCCc1ccccc1: C=CC[N-]C(=O)OCCc1ccccc1 | 283